Effects of one substituent (calculated, gas phase, 298.15 K, from a machine-learned potential, ±2 kJ/mol):

Bond dissociation enthalpy:

{"substituent": "acetamido", "molecule": "CC(=O)NCSCc1ccc(F)cc1", "product": "CC(=O)N[CH]SCc1ccc(F)cc1 + [H]", "bond_dissociation_enthalpy_kj_per_mol": 379.8}
{"substituent": "trimethylsilyl", "molecule": "C[Si](C)(C)CSCc1ccc(F)cc1", "product": "C[Si](C)(C)[CH]SCc1ccc(F)cc1 + [H]", "bond_dissociation_enthalpy_kj_per_mol": 375.9}
{"substituent": "2-thienyl", "molecule": "Fc1ccc(CSCc2cccs2)cc1", "product": "Fc1ccc(CS[CH]c2cccs2)cc1 + [H]", "bond_dissociation_enthalpy_kj_per_mol": 353.3}
{"substituent": "methylthio", "molecule": "CSCSCc1ccc(F)cc1", "product": "CS[CH]SCc1ccc(F)cc1 + [H]", "bond_dissociation_enthalpy_kj_per_mol": 380.0}
{"substituent": "methylsulfinyl", "molecule": "CS(=O)CSCc1ccc(F)cc1", "product": "CS(=O)[CH]SCc1ccc(F)cc1 + [H]", "bond_dissociation_enthalpy_kj_per_mol": 390.9}
{"substituent": "H", "molecule": "CSCc1ccc(F)cc1", "product": "[CH2]SCc1ccc(F)cc1 + [H]", "bond_dissociation_enthalpy_kj_per_mol": 394.4}

{"substituent": "mercapto", "molecule": "NCNC(=O)OCS", "product": "NC[N]C(=O)OCS + [H]", "bond_dissociation_enthalpy_kj_per_mol": 457.2}
{"substituent": "phenyl", "molecule": "NCNC(=O)OCc1ccccc1", "product": "NC[N]C(=O)OCc1ccccc1 + [H]", "bond_dissociation_enthalpy_kj_per_mol": 455.8}
{"substituent": "bromo", "molecule": "NCNC(=O)OCBr", "product": "NC[N]C(=O)OCBr + [H]", "bond_dissociation_enthalpy_kj_per_mol": 459.5}
{"substituent": "chloro", "molecule": "NCNC(=O)OCCl", "product": "NC[N]C(=O)OCCl + [H]", "bond_dissociation_enthalpy_kj_per_mol": 459.9}
{"substituent": "cyano", "molecule": "N#CCOC(=O)NCN", "product": "N#CCOC(=O)[N]CN + [H]", "bond_dissociation_enthalpy_kj_per_mol": 459.2}
{"substituent": "benzyl", "molecule": "NCNC(=O)OCCc1ccccc1", "product": "NC[N]C(=O)OCCc1ccccc1 + [H]", "bond_dissociation_enthalpy_kj_per_mol": 456.0}
{"substituent": "methylthio", "molecule": "CSCOC(=O)NCN", "product": "CSCOC(=O)[N]CN + [H]", "bond_dissociation_enthalpy_kj_per_mol": 454.7}
{"substituent": "acetamido", "molecule": "CC(=O)NCOC(=O)NCN", "product": "CC(=O)NCOC(=O)[N]CN + [H]", "bond_dissociation_enthalpy_kj_per_mol": 459.9}
{"substituent": "formyl", "molecule": "NCNC(=O)OCC=O", "product": "NC[N]C(=O)OCC=O + [H]", "bond_dissociation_enthalpy_kj_per_mol": 459.7}
{"substituent": "acetyl", "molecule": "CC(=O)COC(=O)NCN", "product": "CC(=O)COC(=O)[N]CN + [H]", "bond_dissociation_enthalpy_kj_per_mol": 452.8}
{"substituent": "fluoro", "molecule": "NCNC(=O)OCF", "product": "NC[N]C(=O)OCF + [H]", "bond_dissociation_enthalpy_kj_per_mol": 459.3}
{"substituent": "carbamoyl", "molecule": "NCNC(=O)OCC(N)=O", "product": "NC[N]C(=O)OCC(N)=O + [H]", "bond_dissociation_enthalpy_kj_per_mol": 450.0}
{"substituent": "cyclopropyl", "molecule": "NCNC(=O)OCC1CC1", "product": "NC[N]C(=O)OCC1CC1 + [H]", "bond_dissociation_enthalpy_kj_per_mol": 455.2}
{"substituent": "H", "molecule": "COC(=O)NCN", "product": "COC(=O)[N]CN + [H]", "bond_dissociation_enthalpy_kj_per_mol": 454.7}
{"substituent": "dimethylamino", "molecule": "CN(C)COC(=O)NCN", "product": "CN(C)COC(=O)[N]CN + [H]", "bond_dissociation_enthalpy_kj_per_mol": 452.7}
{"substituent": "tert-butyl", "molecule": "CC(C)(C)COC(=O)NCN", "product": "CC(C)(C)COC(=O)[N]CN + [H]", "bond_dissociation_enthalpy_kj_per_mol": 453.4}
{"substituent": "amino", "molecule": "NCNC(=O)OCN", "product": "NC[N]C(=O)OCN + [H]", "bond_dissociation_enthalpy_kj_per_mol": 453.6}
{"substituent": "carboxy", "molecule": "NCNC(=O)OCC(=O)O", "product": "NC[N]C(=O)OCC(=O)O + [H]", "bond_dissociation_enthalpy_kj_per_mol": 452.2}
{"substituent": "ethynyl", "molecule": "C#CCOC(=O)NCN", "product": "C#CCOC(=O)[N]CN + [H]", "bond_dissociation_enthalpy_kj_per_mol": 455.8}
{"substituent": "methoxycarbonyl", "molecule": "COC(=O)COC(=O)NCN", "product": "COC(=O)COC(=O)[N]CN + [H]", "bond_dissociation_enthalpy_kj_per_mol": 454.9}
{"substituent": "methoxy", "molecule": "COCOC(=O)NCN", "product": "COCOC(=O)[N]CN + [H]", "bond_dissociation_enthalpy_kj_per_mol": 456.1}
{"substituent": "hydroxymethyl", "molecule": "NCNC(=O)OCCO", "product": "NC[N]C(=O)OCCO + [H]", "bond_dissociation_enthalpy_kj_per_mol": 452.9}
{"substituent": "acetoxy", "molecule": "CC(=O)OCOC(=O)NCN", "product": "CC(=O)OCOC(=O)[N]CN + [H]", "bond_dissociation_enthalpy_kj_per_mol": 459.8}
{"substituent": "aminomethyl", "molecule": "NCCOC(=O)NCN", "product": "NCCOC(=O)[N]CN + [H]", "bond_dissociation_enthalpy_kj_per_mol": 453.1}
{"substituent": "methyl", "molecule": "CCOC(=O)NCN", "product": "CCOC(=O)[N]CN + [H]", "bond_dissociation_enthalpy_kj_per_mol": 455.4}
{"substituent": "hydroxy", "molecule": "NCNC(=O)OCO", "product": "NC[N]C(=O)OCO + [H]", "bond_dissociation_enthalpy_kj_per_mol": 459.4}
{"substituent": "trifluoromethyl", "molecule": "NCNC(=O)OCC(F)(F)F", "product": "NC[N]C(=O)OCC(F)(F)F + [H]", "bond_dissociation_enthalpy_kj_per_mol": 459.8}
{"substituent": "ethyl", "molecule": "CCCOC(=O)NCN", "product": "CCCOC(=O)[N]CN + [H]", "bond_dissociation_enthalpy_kj_per_mol": 455.4}
{"substituent": "methylsulfonyl", "molecule": "CS(=O)(=O)COC(=O)NCN", "product": "CS(=O)(=O)COC(=O)[N]CN + [H]", "bond_dissociation_enthalpy_kj_per_mol": 463.6}
{"substituent": "vinyl", "molecule": "C=CCOC(=O)NCN", "product": "C=CCOC(=O)[N]CN + [H]", "bond_dissociation_enthalpy_kj_per_mol": 454.2}
{"substituent": "isopropyl", "molecule": "CC(C)COC(=O)NCN", "product": "CC(C)COC(=O)[N]CN + [H]", "bond_dissociation_enthalpy_kj_per_mol": 455.4}
{"substituent": "nitro", "molecule": "NCNC(=O)OC[N+](=O)[O-]", "product": "NC[N]C(=O)OC[N+](=O)[O-] + [H]", "bond_dissociation_enthalpy_kj_per_mol": 459.7}

Deprotonation enthalpy:

{"substituent": "hydroxy", "molecule": "C#CCC(=O)CC(=O)O", "product": "C#CCC(=O)[CH-]C(=O)O", "deprotonation_enthalpy_kj_per_mol": 1372.2}
{"substituent": "2-hydroxyethyl", "molecule": "C#CCC(=O)CC(=O)CCO", "product": "C#CCC(=O)[CH-]C(=O)CCO", "deprotonation_enthalpy_kj_per_mol": 1378.8}
{"substituent": "methoxy", "molecule": "C#CCC(=O)CC(=O)OC", "product": "C#CCC(=O)[CH-]C(=O)OC", "deprotonation_enthalpy_kj_per_mol": 1418.2}
{"substituent": "fluoromethyl", "molecule": "C#CCC(=O)CC(=O)CF", "product": "C#CCC(=O)[CH-]C(=O)CF", "deprotonation_enthalpy_kj_per_mol": 1385.6}
{"substituent": "H", "molecule": "C#CCC(=O)CC=O", "product": "C#CCC(=O)[CH-]C=O", "deprotonation_enthalpy_kj_per_mol": 1397.3}
{"substituent": "4-chlorophenyl", "molecule": "C#CCC(=O)CC(=O)c1ccc(Cl)cc1", "product": "C#CCC(=O)[CH-]C(=O)c1ccc(Cl)cc1", "deprotonation_enthalpy_kj_per_mol": 1382.0}
{"substituent": "acetyl", "molecule": "C#CCC(=O)CC(=O)C(C)=O", "product": "C#CCC(=O)[CH-]C(=O)C(C)=O", "deprotonation_enthalpy_kj_per_mol": 1380.0}